Calculated conformers (isolated molecules, atoms numbered as in the SMILES, hydrogens last, from a machine-learned potential, ±0.4 kJ/mol)

COC[C@@H]1NC(=O)[C@@H]1OC

| conformer | shape | energy above the lowest (kJ/mol) |
| --- | --- | --- |
| 1 | C1-O2-C3-C4 177°; O2-C3-C4-N5 -68°; C6-C8-O9-C10 77° | 0.0 |
| 2 | C1-O2-C3-C4 -83°; O2-C3-C4-N5 -67°; C6-C8-O9-C10 77° | 7.3 |
| 3 | C1-O2-C3-C4 176°; O2-C3-C4-N5 -67°; C6-C8-O9-C10 169° | 7.6 |

COC[C@@H]1NC(=O)[C@@H]1Oc1ccccc1

| conformer | shape | energy above the lowest (kJ/mol) |
| --- | --- | --- |
| 1 | C1-O2-C3-C4 179°; O2-C3-C4-N5 -68°; C6-C8-O9-C10 88°; C8-O9-C10-C11 -25° | 0.0 |
| 2 | C1-O2-C3-C4 179°; O2-C3-C4-N5 -67°; C6-C8-O9-C10 178°; C8-O9-C10-C11 -174° | 2.8 |
| 3 | C1-O2-C3-C4 -162°; O2-C3-C4-N5 -175°; C6-C8-O9-C10 169°; C8-O9-C10-C11 -168° | 6.4 |
| 4 | C1-O2-C3-C4 -82°; O2-C3-C4-N5 -66°; C6-C8-O9-C10 89°; C8-O9-C10-C11 155° | 7.5 |

COC[C@@H]1NC(=O)[C@H]1S

| conformer | shape | energy above the lowest (kJ/mol) |
| --- | --- | --- |
| 1 | C1-O2-C3-C4 178°; O2-C3-C4-N5 -68°; C6-C8-S9-H18 -50° | 0.0 |
| 2 | C1-O2-C3-C4 179°; O2-C3-C4-N5 -67°; C6-C8-S9-H18 41° | 0.7 |
| 3 | C1-O2-C3-C4 179°; O2-C3-C4-N5 172°; C6-C8-S9-H18 -43° | 3.6 |
| 4 | C1-O2-C3-C4 179°; O2-C3-C4-N5 171°; C6-C8-S9-H18 171° | 5.5 |

COC[C@@H]1NC(=O)[C@@H]1[N+](=O)[O-]

| conformer | shape | energy above the lowest (kJ/mol) |
| --- | --- | --- |
| 1 | C1-O2-C3-C4 178°; O2-C3-C4-N5 -71°; C6-C8-N9-O10 -26° | 0.0 |
| 2 | C1-O2-C3-C4 -172°; O2-C3-C4-N5 168°; C6-C8-N9-O10 141° | 1.0 |
| 3 | C1-O2-C3-C4 162°; O2-C3-C4-N5 51°; C6-C8-N9-O10 28° | 3.8 |

COC[C@@H]1NC(=O)[C@H]1[N+](=O)[O-]

| conformer | shape | energy above the lowest (kJ/mol) |
| --- | --- | --- |
| 1 | C1-O2-C3-C4 178°; O2-C3-C4-N5 -67°; C6-C8-N9-O10 -121° | 0.0 |
| 2 | C1-O2-C3-C4 -179°; O2-C3-C4-N5 56°; C6-C8-N9-O10 64° | 1.0 |
| 3 | C1-O2-C3-C4 180°; O2-C3-C4-N5 171°; C6-C8-N9-O10 60° | 2.5 |

COC[C@@H]1NC(=O)[C@H]1[Si](C)(C)C

| conformer | shape | energy above the lowest (kJ/mol) |
| --- | --- | --- |
| 1 | C1-O2-C3-C4 178°; O2-C3-C4-N5 -68°; C6-C8-Si9-C10 -74° | 0.0 |
| 2 | C1-O2-C3-C4 -179°; O2-C3-C4-N5 173°; C6-C8-Si9-C10 -74° | 2.6 |